# Isomers, computed (gas phase, 298.15 K)

## C4H4N2O2 (±0.008 eV)

| isomer | ΔH relative to the lowest isomer listed (eV) |
| --- | --- |
| N#C[C@H]1N[C@@H]1C(=O)O | 0.000 |
| N#C[C@H]1N[C@H]1C(=O)O | 0.045 |

## C10H13FNOP (±0.01 eV)

| isomer | ΔH relative to the lowest isomer listed (eV) |
| --- | --- |
| CP(C)C/C(=N\O)c1ccc(F)cc1 | 0.000 |
| CP(C)C/C(=N/O)c1ccc(F)cc1 | 0.121 |

## C8H12ClNO (±0.009 eV)

| isomer | ΔH relative to the lowest isomer listed (eV) |
| --- | --- |
| O/N=C/[C@H]1C[C@]2(Cl)CCC[C@H]12 | 0.000 |
| O/N=C/[C@H]1C[C@@]2(Cl)CCC[C@@H]12 | 0.017 |
| O/N=C/[C@H]1C[C@@]2(Cl)CCC[C@H]12 | 0.927 |
| O/N=C/[C@H]1C[C@]2(Cl)CCC[C@@H]12 | 1.099 |

## C4H8BF2NO2 (±0.009 eV)

| isomer | ΔH relative to the lowest isomer listed (eV) |
| --- | --- |
| C/N=C(\CB(O)O)C(F)F | 0.000 |
| C/N=C(/CB(O)O)C(F)F | 0.073 |

## C12H17ClN2O4S (±0.013 eV)

| isomer | ΔH relative to the lowest isomer listed (eV) |
| --- | --- |
| CC#C[C@]12C[C@H](Cl)OC[C@H]([N+](=O)[O-])[C@@]1(OC)CSCN2 | 0.000 |
| CC#C[C@]12C[C@H](Cl)OC[C@H]([N+](=O)[O-])[C@]1(OC)CSCN2 | 0.061 |
| CC#C[C@]12C[C@H](Cl)OC[C@@H]([N+](=O)[O-])[C@]1(OC)CSCN2 | 0.073 |
| CC#C[C@]12C[C@H](Cl)OC[C@@H]([N+](=O)[O-])[C@@]1(OC)CSCN2 | 0.099 |

## C11H9F (±0.01 eV)

| isomer | ΔH relative to the lowest isomer listed (eV) |
| --- | --- |
| CC#C/C=C/c1ccc(F)cc1 | 0.000 |
| CC#C/C=C\c1ccc(F)cc1 | 0.007 |

## C6H6F3NO2 (±0.02 eV)

| isomer | ΔH relative to the lowest isomer listed (eV) |
| --- | --- |
| O=CN1C[C@H](C(F)(F)F)CC1=O | 0.000 |
| C#CCOC(=O)NCC(F)(F)F | 2.047 |

## C15H16F3N3O2S (±0.04 eV)

| isomer | ΔH relative to the lowest isomer listed (eV) |
| --- | --- |
| CC(C)c1cnc(Cc2c(C(F)(F)F)cncc2S(C)(=O)=O)cn1 | 0.000 |
| CS[C@]1(C#N)Cc2ncnc(C(C)(C)C)c2[C@]1(C=O)OC(F)(F)F | 0.325 |